Dissociation curves (calculated, isolated molecules, molecules kept rigid in the shapes that they have in contact, zero with the same shapes far apart, ±0.4 kJ/mol):

**C=CCC(=O)Br and F, O···H**

distance (Å),energy (kJ/mol)
1.39,-5
1.59,-27
1.79,-32
1.99,-30
2.19,-25
2.49,-19
2.79,-13
3.29,-8
3.79,-4
4.79,-1
5.79,0
7.79,0

**Fc1cc[nH]n1 and CSC, H···S**

distance (Å),energy (kJ/mol)
1.98,-16
2.18,-31
2.38,-35
2.58,-33
2.78,-29
3.08,-22
3.38,-17
3.88,-10
4.38,-6
5.38,-3
6.38,-1
8.38,-1

**O=C[O-] and CCO, O···H**

distance (Å),energy (kJ/mol)
1.30,-45
1.50,-81
1.70,-89
1.90,-85
2.10,-76
2.40,-63
2.70,-51
3.20,-36
3.70,-27
4.70,-16
5.70,-10
7.70,-5

**C=CC1=CCC1 and CC(N)=O, C···H**

distance (Å),energy (kJ/mol)
2.02,-10
2.22,-19
2.42,-21
2.62,-20
2.82,-18
3.12,-13
3.42,-10
3.92,-6
4.42,-4
5.42,-1
6.42,-1
8.42,0

**NCCC(=O)Cl and O=c1cc[nH]c(=O)[nH]1, N···H**

distance (Å),energy (kJ/mol)
1.45,-16
1.65,-42
1.85,-47
2.05,-44
2.25,-38
2.55,-28
2.85,-20
3.35,-11
3.85,-6
4.85,-2
5.85,-1
7.85,0

**CBr and O=S=O, Br···S**

distance (Å),energy (kJ/mol)
3.00,-7
3.20,-14
3.40,-16
3.60,-15
3.80,-13
4.10,-10
4.40,-7
4.90,-4
5.40,-3
6.40,-1
7.40,-1
9.40,0